**Conformers of c1cc(CN[C@H]2Cc3n[nH]nc3[C@H]3NCNC[C@@H]23)n[nH]1 (calculated, gas phase, atoms numbered as in the SMILES, hydrogens last, ±0.1 kcal/mol)**

conformer	shape	energy above the lowest (kcal/mol)
1	C2-C3-C4-N5 72°; C3-C4-N5-C6 52°; C4-N5-C6-C7 61°; C12 on C13 axial; C6 on C18 equatorial	0.00
2	C2-C3-C4-N5 -132°; C3-C4-N5-C6 54°; C4-N5-C6-C7 62°; C12 on C13 axial; C6 on C18 equatorial	0.18
3	C2-C3-C4-N5 -58°; C3-C4-N5-C6 -61°; C4-N5-C6-C7 178°; C12 on C13 axial; C6 on C18 equatorial	0.43
4	C2-C3-C4-N5 57°; C3-C4-N5-C6 -176°; C4-N5-C6-C7 176°; C12 on C13 axial; C6 on C18 equatorial	1.06
5	C2-C3-C4-N5 60°; C3-C4-N5-C6 76°; C4-N5-C6-C7 149°; C12 on C13 axial; C6 on C18 equatorial	2.31